# Conformers, computed (isolated molecules, atoms numbered as in the SMILES, hydrogens last, machine-learned potential, ±0.4 kJ/mol)

## N#C[C@H]1C[C@@H]1c1cccs1

conformer,shape,relative energy (kJ/mol)
1,C4-C5-C6-C7 28°,0.0
2,C4-C5-C6-C7 -127°,1.1

## NC(=O)CC(=S)c1ccc(N)cc1

conformer,shape,relative energy (kJ/mol)
1,H14-N1-C2-O3 -169°; N1-C2-C4-C5 -67°; C2-C4-C5-S6 95°; C4-C5-C7-C8 11°; C9-C10-N11-H20 22°,0.0
2,H14-N1-C2-O3 9°; N1-C2-C4-C5 67°; C2-C4-C5-S6 -95°; C4-C5-C7-C8 169°; C9-C10-N11-H20 -161°,0.2

## CC(=O)CCC(=O)O[C@H](C)CC=O

conformer,shape,relative energy (kJ/mol)
1,C1-C2-C4-C5 171°; C2-C4-C5-C6 -62°; C4-C5-C6-O7 -23°; C5-C6-O8-C9 -178°; C6-O8-C9-C10 -159°,0.0
2,C1-C2-C4-C5 -154°; C2-C4-C5-C6 65°; C4-C5-C6-O7 6°; C5-C6-O8-C9 -177°; C6-O8-C9-C10 -85°,2.4
3,C1-C2-C4-C5 -166°; C2-C4-C5-C6 64°; C4-C5-C6-O7 18°; C5-C6-O8-C9 179°; C6-O8-C9-C10 -80°,4.2
4,C1-C2-C4-C5 179°; C2-C4-C5-C6 -62°; C4-C5-C6-O7 -33°; C5-C6-O8-C9 -176°; C6-O8-C9-C10 -87°,4.4

## NCc1cc2cccc(-c3ccccc3)c2[nH]1

conformer,shape,relative energy (kJ/mol)
1,H18-N1-C2-C3 -69°; N1-C2-C3-C4 143°; C8-C9-C10-C11 -45°,0.0
2,H18-N1-C2-C3 -172°; N1-C2-C3-C4 -143°; C8-C9-C10-C11 -46°,0.3
3,H18-N1-C2-C3 59°; N1-C2-C3-C4 -3°; C8-C9-C10-C11 -135°,8.1
4,H18-N1-C2-C3 -55°; N1-C2-C3-C4 103°; C8-C9-C10-C11 133°,8.4
5,H18-N1-C2-C3 -61°; N1-C2-C3-C4 -101°; C8-C9-C10-C11 -134°,8.4

## CC(=O)c1cccc(C(=O)Oc2ccccn2)c1

conformer,shape,relative energy (kJ/mol)
1,C1-C2-C4-C5 180°; C7-C8-C9-O10 -179°; C8-C9-O11-C12 -178°; C9-O11-C12-C13 -64°,0.0
2,C1-C2-C4-C5 179°; C7-C8-C9-O10 -176°; C8-C9-O11-C12 -177°; C9-O11-C12-C13 -57°,0.1
3,C1-C2-C4-C5 178°; C7-C8-C9-O10 -5°; C8-C9-O11-C12 179°; C9-O11-C12-C13 49°,0.2
4,C1-C2-C4-C5 4°; C7-C8-C9-O10 -175°; C8-C9-O11-C12 -179°; C9-O11-C12-C13 -53°,4.1
5,C1-C2-C4-C5 -1°; C7-C8-C9-O10 178°; C8-C9-O11-C12 178°; C9-O11-C12-C13 77°,4.5

## CN(c1nnc(P(C)C)s1)[C@H]1CC[C@]2(O)CNCC[C@]12C

conformer,shape,relative energy (kJ/mol)
1,C1-N2-C3-N4 6°; N5-C6-P7-C8 -76°; C1-N2-C11-C12 -46°; C13-C14-O15-H36 -66°; C13 on C14 axial; O15 on C14 equatorial; C21 on C20 axial; C11 on C20 equatorial,0.0
2,C1-N2-C3-N4 -177°; N5-C6-P7-C8 16°; C1-N2-C11-C12 -40°; C13-C14-O15-H36 -171°,5.9
3,C1-N2-C3-N4 -4°; N5-C6-P7-C8 69°; C1-N2-C11-C12 -36°; C13-C14-O15-H36 -171°,9.2
4,C1-N2-C3-N4 -2°; N5-C6-P7-C8 -112°; C1-N2-C11-C12 -39°; C13-C14-O15-H36 -173°,9.2
5,C1-N2-C3-N4 -176°; N5-C6-P7-C8 -5°; C1-N2-C11-C12 101°; C13-C14-O15-H36 55°; hydrogen bond O15-H···N4 1.96 Å,12.6